Electron affinities of radicals (calculated, isolated molecules, 298.15 K, ±1.9 kJ/mol)

radical: anion; electron affinity (kJ/mol)
- C=CN1CC1CC[O]: C=CN1CC1CC[O-]; 193